**Computed reaction enthalpies from bond strengths (gas phase, 298.15 K, bond dissociation enthalpies in kcal/mol, from a machine-learned potential, ±0.4 kcal/mol)**

CC(=N)C(C)=O + N (ammonia) -> CC(N)=O (acetamide) + CC=N
Broken: C-C in CC(=N)C(C)=O 81.0, N-H in N (ammonia) 107.2
Formed: C-N in CC(N)=O (acetamide) 98.0, C-H in CC=N 94.9
ΔH = 188.2 - 192.9 = -4.7 kcal/mol